Pair of linked rings of single atoms of C, Cl and Mg, C8Cl8Mg8, computed:

Start (Å):
C (4.09, 0.01, -0.11); Cl (3.34, 2.07, -0.09); Mg (1.91, 3.28, 0.11); C (-0.11, 3.78, -0.07); Cl (-1.98, 3.45, -0.00); Mg (-3.30, 1.86, -0.09); C (-3.80, 0.00, 0.00); Cl (-3.32, -1.81, 0.12); Mg (-2.01, -3.43, 0.04); C (0.04, -3.87, 0.08); Cl (1.85, -3.29, -0.01); Mg (3.24, -1.93, -0.13); C (8.05, 0.03, 0.04); Cl (7.35, 0.03, 2.03); Mg (5.76, -0.01, 3.37); C (3.98, -0.11, 3.78); Cl (2.09, 0.03, 3.37); Mg (0.66, -0.07, 1.90); C (0.14, -0.09, -0.03); Cl (0.72, -0.13, -1.90); Mg (2.09, 0.05, -3.44); C (4.03, -0.03, -3.78); Cl (6.00, -0.04, -3.17); Mg (7.37, -0.02, -1.99)

Relaxed: C8Cl8Mg8
Energy released: 43.9 eV, ±2%

Relaxed positions (Å):
C (3.33, -1.90, 0.78); Cl (3.61, 2.01, -1.81); Mg (1.29, 2.12, -1.58); C (-0.47, 3.16, -1.35); Cl (-0.55, 4.85, -1.79); Mg (-1.94, 2.06, -0.39); C (-1.54, 1.03, 1.43); Cl (-2.81, 0.01, -1.36); Mg (-1.27, -0.87, 0.19); C (-0.17, -2.44, 1.15); Cl (0.32, -4.04, 0.48); Mg (1.88, -2.85, 1.91); C (10.10, 2.12, -0.11); Cl (6.27, 1.96, 1.03); Mg (5.08, 0.64, -0.52); C (4.00, -1.03, 0.19); Cl (1.46, -2.47, 4.22); Mg (-0.32, -1.48, 3.06); C (-1.24, 0.19, 2.31); Cl (0.73, -0.25, -1.36); Mg (2.56, -1.83, -1.34); C (2.70, -3.05, -2.96); Cl (7.01, 0.26, -1.84); Mg (8.16, 1.57, -0.29)

Heated to 2200 K, 1.5 ps at each temperature: C8Cl8Mg7 and Mg


Spiral of single atoms of H and Li, H12Li16:

Start (Å):
H -1.40 -0.03 -0.02
H -1.11 -1.38 0.03
H 0.15 -2.15 0.02
Li 1.54 -1.96 0.03
Li 2.65 -0.86 -0.04
H 2.95 0.61 0.11
Li 2.42 2.00 0.04
Li 1.49 2.92 0.05
Li 0.09 3.49 0.12
Li -1.34 3.41 0.06
Li -2.76 2.76 -0.01
H -3.73 1.77 0.02
H -4.19 0.36 0.05
Li -4.19 -1.16 -0.09
H -3.77 -2.50 0.01
H -2.91 -3.75 -0.06
Li -1.56 -4.60 -0.12
Li -0.18 -4.92 0.08
Li 1.34 -5.04 0.03
H 2.69 -4.60 -0.04
Li 3.95 -3.67 -0.17
H 4.83 -2.56 -0.04
Li 5.55 -1.33 -0.01
Li 5.84 0.20 0.01
H 5.63 1.72 -0.04
Li 5.08 3.14 0.01
Li 4.28 4.33 -0.02
H 3.21 5.44 -0.12

Relaxed: H3Li6, HLi6, H2Li4 and 3 H2 (hydrogen)
Energy released: 849 kcal/mol, ±2%

Heated to 2200 K, 1.5 ps at each temperature: H3Li6, HLi3, 3 H2, 2 HLi, Li2 and 3 Li


Wheel of single atoms of C, H and S, C12H8S6:

Start (Å):
C 4.05 0.04 0.04
S 3.11 2.51 -0.00
C 2.02 3.51 -0.02
H 0.69 3.81 0.11
S -0.61 3.95 0.09
C -2.11 3.69 -0.08
S -2.90 2.53 -0.06
C -3.63 1.33 -0.10
H -4.06 -0.13 -0.02
C -3.75 -1.34 0.04
C -3.06 -2.49 0.05
C -1.94 -3.61 -0.08
C -0.65 -3.78 -0.01
C 0.71 -3.79 -0.03
C 2.21 -3.43 -0.03
H 3.11 -2.49 -0.01
H 3.76 -1.30 -0.02
H -2.74 0.06 -0.06
C -1.24 0.00 -0.02
H 0.05 0.02 0.04
H 1.47 0.02 0.05
S 2.60 -0.10 0.04
H 0.02 -2.63 0.13
S -0.15 -1.49 0.02
C -0.03 1.44 0.07
S -0.07 2.77 0.00

Relaxed: C6H2, 2 C2H3S2 and 2 CS
Energy released: 63.1 eV, ±2%

Heated to 2200 K, 1.5 ps at each temperature: C4H6S4, C6H2 and 2 CS